Conformers (computed, gas phase, atoms numbered as in the SMILES, hydrogens last, ±0.1 kcal/mol)

N#Cc1cc(C(N)=O)c(S(N)(=O)=O)c([N+](=O)[O-])c1:

conformer,shape,relative energy (kcal/mol)
1,C4-C5-C6-N7 59°; C5-C6-N7-H20 25°; C5-C9-S10-N11 -88°; C9-S10-N11-H22 61°; C9-C14-N15-O16 -53°; hydrogen bond N11-H···O8 2.22 Å,0.00
2,C4-C5-C6-N7 126°; C5-C6-N7-H20 20°; C5-C9-S10-N11 -152°; C9-S10-N11-H22 -104°; C9-C14-N15-O16 -136°; hydrogen bond N7-H···O12 2.25 Å,4.08

N#Cc1cc(C(N)=O)cc2ccccc12:

conformer,shape,relative energy (kcal/mol)
1,C4-C5-C6-N7 -19°; C5-C6-N7-H17 -172°,0.00
2,C4-C5-C6-N7 160°; C5-C6-N7-H17 -173°,0.10

N#Cc1cc(C(N)=O)cc2cncc(CNN)c12:

conformer,shape,relative energy (kcal/mol)
1,C4-C5-C6-N7 -16°; C5-C6-N7-H20 -21°; C13-C14-C15-N16 112°; C14-C15-N16-N17 173°; C15-N16-N17-H28 -83°,0.00
2,C4-C5-C6-N7 161°; C5-C6-N7-H20 -173°; C13-C14-C15-N16 112°; C14-C15-N16-N17 173°; C15-N16-N17-H28 -83°,0.04
3,C4-C5-C6-N7 -19°; C5-C6-N7-H20 -173°; C13-C14-C15-N16 -112°; C14-C15-N16-N17 78°; C15-N16-N17-H28 -84°,0.97
4,C4-C5-C6-N7 -161°; C5-C6-N7-H20 23°; C13-C14-C15-N16 110°; C14-C15-N16-N17 -79°; C15-N16-N17-H28 -33°,1.29
5,C4-C5-C6-N7 -161°; C5-C6-N7-H20 23°; C13-C14-C15-N16 110°; C14-C15-N16-N17 -81°; C15-N16-N17-H28 152°,1.52

N#Cc1cc([C@@H](O)c2ccccc2)cc2ccnnc12:

conformer,shape,relative energy (kcal/mol)
1,C4-C5-C6-O7 175°; C5-C6-O7-H23 170°; C5-C6-C8-C9 120°,0.00
2,C4-C5-C6-O7 177°; C5-C6-O7-H23 172°; C5-C6-C8-C9 112°,0.01
3,C4-C5-C6-O7 -7°; C5-C6-O7-H23 171°; C5-C6-C8-C9 117°,1.21
4,C4-C5-C6-O7 -54°; C5-C6-O7-H23 -57°; C5-C6-C8-C9 -112°,1.31
5,C4-C5-C6-O7 -47°; C5-C6-O7-H23 174°; C5-C6-C8-C9 86°,1.36